**Bond lengths and angles (calculated, isolated molecules, atoms numbered as in the SMILES, hydrogens last)**

CC(=O)[C@H]1C[C@@H]1B(O)O:

bond: length (Å)
- C1-C2: 1.505
- C2=O3: 1.214
- C2-C4: 1.488
- C4-C5: 1.499
- C5-C6: 1.504
- C6-B7: 1.552
- B7-O8: 1.363
- B7-O9: 1.367
- C6-C4: 1.528

angle: value (degrees)
- C1-C2-O3: 122.1
- C1-C2-C4: 116.3
- O3-C2-C4: 121.6
- C2-C4-C5: 117.0
- C2-C4-C6: 116.4
- C5-C4-C6: 59.6
- C4-C5-C6: 61.2
- C5-C6-B7: 119.1
- C5-C6-C4: 59.3
- B7-C6-C4: 117.9
- C6-B7-O8: 118.5
- C6-B7-O9: 123.7
- O8-B7-O9: 117.8

CO[C@@H]1CC[C@H](Cc2ccccc2)CC1:

bond: length (Å)
- C1-O2: 1.408
- O2-C3: 1.422
- C3-C4: 1.519
- C4-C5: 1.526
- C5-C6: 1.526
- C6-C7: 1.532
- C7-C8: 1.504
- C8:C9: 1.396
- C9:C10: 1.390
- C10:C11: 1.392
- C11:C12: 1.390
- C12:C13: 1.392
- C6-C14: 1.527
- C14-C15: 1.524
- C15-C3: 1.526
- C13:C8: 1.394

angle: value (degrees)
- C1-O2-C3: 113.5
- O2-C3-C4: 106.4
- O2-C3-C15: 112.3
- C4-C3-C15: 110.4
- C3-C4-C5: 111.6
- C4-C5-C6: 111.9
- C5-C6-C7: 110.7
- C5-C6-C14: 110.1
- C7-C6-C14: 111.9
- C6-C7-C8: 113.2
- C7-C8-C9: 120.4
- C7-C8-C13: 121.2
- C9-C8-C13: 118.4
- C8-C9-C10: 120.9